Conformers (computed, gas phase, atoms numbered as in the SMILES, hydrogens last, from a machine-learned potential, ±0.4 kJ/mol)

CC(=O)/C(S)=C/[C@@H](CCO)N(C)c1ccns1:

| conformer | shape | relative energy (kJ/mol) |
| --- | --- | --- |
| 1 | C1-C2-C4-S5 175°; C2-C4-S5-H21 5°; C4-C6-C7-C8 102°; C6-C7-C8-C9 -69°; C7-C8-C9-O10 -63° | 0.00 |
| 2 | C1-C2-C4-S5 178°; C2-C4-S5-H21 7°; C4-C6-C7-C8 -175°; C6-C7-C8-C9 -73°; C7-C8-C9-O10 69° | 0.84 |
| 3 | C1-C2-C4-S5 177°; C2-C4-S5-H21 9°; C4-C6-C7-C8 180°; C6-C7-C8-C9 -71°; C7-C8-C9-O10 -57° | 1.59 |
| 4 | C1-C2-C4-S5 176°; C2-C4-S5-H21 5°; C4-C6-C7-C8 101°; C6-C7-C8-C9 -67°; C7-C8-C9-O10 -64° | 7.19 |
| 5 | C1-C2-C4-S5 -178°; C2-C4-S5-H21 0°; C4-C6-C7-C8 -4°; C6-C7-C8-C9 -177°; C7-C8-C9-O10 55° | 12.65 |

CC(=O)/C(S)=C\[C@@H](CCO)N(C)c1ccns1:

| conformer | shape | relative energy (kJ/mol) |
| --- | --- | --- |
| 1 | C1-C2-C4-S5 -41°; C2-C4-S5-H21 -50°; C4-C6-C7-C8 116°; C6-C7-C8-C9 -73°; C7-C8-C9-O10 -63°; hydrogen bond O10-H···O3 1.99 Å | 0.00 |
| 2 | C1-C2-C4-S5 -56°; C2-C4-S5-H21 -43°; C4-C6-C7-C8 -173°; C6-C7-C8-C9 -75°; C7-C8-C9-O10 67° | 0.98 |
| 3 | C1-C2-C4-S5 103°; C2-C4-S5-H21 38°; C4-C6-C7-C8 -156°; C6-C7-C8-C9 -72°; C7-C8-C9-O10 -177° | 1.63 |
| 4 | C1-C2-C4-S5 106°; C2-C4-S5-H21 38°; C4-C6-C7-C8 -170°; C6-C7-C8-C9 72°; C7-C8-C9-O10 -60° | 2.08 |
| 5 | C1-C2-C4-S5 -42°; C2-C4-S5-H21 62°; C4-C6-C7-C8 114°; C6-C7-C8-C9 -69°; C7-C8-C9-O10 -64°; hydrogen bond O10-H···O3 1.94 Å | 3.91 |

CC(=O)[C@@H](S)[C@@](C)(C1CCCCC1)[N+](=O)[O-]:

| conformer | shape | relative energy (kJ/mol) |
| --- | --- | --- |
| 1 | C1-C2-C4-S5 74°; C2-C4-S5-H21 70°; C2-C4-C6-C7 64°; C4-C6-C8-C9 -61°; C4-C6-N14-O15 131°; C6 on C8 equatorial | 0.00 |
| 2 | C1-C2-C4-S5 78°; C2-C4-S5-H21 55°; C2-C4-C6-C7 -72°; C4-C6-C8-C9 161°; C4-C6-N14-O15 -42° | 17.39 |
| 3 | C1-C2-C4-S5 78°; C2-C4-S5-H21 60°; C2-C4-C6-C7 147°; C4-C6-C8-C9 -170°; C4-C6-N14-O15 -141°; C6 on C8 equatorial | 19.38 |
| 4 | C1-C2-C4-S5 144°; C2-C4-S5-H21 34°; C2-C4-C6-C7 -169°; C4-C6-C8-C9 71°; C4-C6-N14-O15 8°; C6 on C8 equatorial | 19.94 |
| 5 | C1-C2-C4-S5 77°; C2-C4-S5-H21 -141°; C2-C4-C6-C7 -70°; C4-C6-C8-C9 161°; C4-C6-N14-O15 143° | 21.98 |

CC(=O)[C@@H](S)[C@](C)(C1CCCCC1)[N+](=O)[O-]:

| conformer | shape | relative energy (kJ/mol) |
| --- | --- | --- |
| 1 | C1-C2-C4-S5 85°; C2-C4-S5-H21 56°; C2-C4-C6-C7 -68°; C4-C6-C8-C9 -43°; C4-C6-N14-O15 -149°; C6 on C8 equatorial | 0.00 |
| 2 | C1-C2-C4-S5 93°; C2-C4-S5-H21 50°; C2-C4-C6-C7 -82°; C4-C6-C8-C9 61°; C4-C6-N14-O15 -139°; C6 on C8 equatorial | 1.29 |
| 3 | C1-C2-C4-S5 127°; C2-C4-S5-H21 39°; C2-C4-C6-C7 -57°; C4-C6-C8-C9 -161°; C4-C6-N14-O15 -132°; C6 on C8 equatorial | 2.18 |
| 4 | C1-C2-C4-S5 90°; C2-C4-S5-H21 -134°; C2-C4-C6-C7 -66°; C4-C6-C8-C9 82°; C4-C6-N14-O15 18°; C6 on C8 equatorial | 10.51 |
| 5 | C1-C2-C4-S5 91°; C2-C4-S5-H21 -129°; C2-C4-C6-C7 -77°; C4-C6-C8-C9 76°; C4-C6-N14-O15 44°; C6 on C8 equatorial | 12.48 |

CC(=O)[C@@H](Sc1nnco1)[C@@H]1CCCC[C@@H](CCO)C1:

| conformer | shape | relative energy (kJ/mol) |
| --- | --- | --- |
| 1 | C1-C2-C4-S5 90°; C2-C4-S5-C6 -121°; C4-S5-C6-N7 5°; C2-C4-C11-C12 -177°; C15-C16-C17-C18 -54° | 0.00 |
| 2 | C1-C2-C4-S5 147°; C2-C4-S5-C6 -66°; C4-S5-C6-N7 -1°; C2-C4-C11-C12 -69°; C15-C16-C17-C18 -57° | 5.03 |
| 3 | C1-C2-C4-S5 149°; C2-C4-S5-C6 -65°; C4-S5-C6-N7 -2°; C2-C4-C11-C12 -58°; C15-C16-C17-C18 -76° | 6.37 |
| 4 | C1-C2-C4-S5 91°; C2-C4-S5-C6 -121°; C4-S5-C6-N7 5°; C2-C4-C11-C12 -178°; C15-C16-C17-C18 -61° | 6.86 |
| 5 | C1-C2-C4-S5 139°; C2-C4-S5-C6 -68°; C4-S5-C6-N7 1°; C2-C4-C11-C12 64°; C15-C16-C17-C18 60° | 9.91 |

CC(=O)[C@@H](Sc1nnco1)[C@@H]1CCCC[C@H](CCO)C1:

| conformer | shape | relative energy (kJ/mol) |
| --- | --- | --- |
| 1 | C1-C2-C4-S5 147°; C2-C4-S5-C6 -65°; C4-S5-C6-N7 -2°; C2-C4-C11-C12 -69°; C15-C16-C17-C18 72° | 0.00 |
| 2 | C1-C2-C4-S5 147°; C2-C4-S5-C6 -66°; C4-S5-C6-N7 0°; C2-C4-C11-C12 -65°; C15-C16-C17-C18 163° | 0.14 |
| 3 | C1-C2-C4-S5 88°; C2-C4-S5-C6 65°; C4-S5-C6-N7 80°; C2-C4-C11-C12 -173°; C15-C16-C17-C18 160° | 1.11 |
| 4 | C1-C2-C4-S5 -9°; C2-C4-S5-C6 -74°; C4-S5-C6-N7 6°; C2-C4-C11-C12 -64°; C15-C16-C17-C18 57° | 2.82 |
| 5 | C1-C2-C4-S5 92°; C2-C4-S5-C6 -151°; C4-S5-C6-N7 3°; C2-C4-C11-C12 66°; C15-C16-C17-C18 162° | 3.28 |